Calculated tautomeric equilibria (gas phase, 298.15 K, ±0.3 to 0.8 kcal/mol)

| tautomer A | tautomer B | ΔH (A to B) (kcal/mol) | ΔG (A to B) (kcal/mol) | B at equilibrium (%) |
| --- | --- | --- | --- | --- |
| CCC(O)=NCF | CCC(=O)NCF | -11.8 | -11.7 | >99 |
| CC=C(O)NCF | CCC(=O)NCF | -22.1 | -22.2 | >99 |
| NCc1ccc2[nH]c(Cc3ccccc3)nc2c1 | NCc1ccc2nc(Cc3ccccc3)[nH]c2c1 | -0.1 | -0.1 | 55 |
| NCc1ccc2c(c1)NC(=Cc1ccccc1)N2 | NCc1ccc2nc(Cc3ccccc3)[nH]c2c1 | -15.9 | -15.7 | >99 |
| CS(=O)C=C(O)SCOC(F)(F)F | CS(=O)CC(=O)SCOC(F)(F)F | -8.9 | -9.5 | >99 |
| C=C(O)N=CCc1ccccc1 | CC(=O)N=CCc1ccccc1 | -15.1 | -15.9 | >99 |
| CNC(=CC(=O)O)C(=O)OC | CN=C(CC(=O)O)C(=O)OC | 6.0 | 5.5 | <1 |